**Geometry (computed, isolated molecules, Å, at the energy minimum)**

25
C10H11NO3
C -1.294 -2.010 -0.104
O -2.291 0.361 -2.439
C 0.043 3.078 0.787
H 0.555 -0.570 1.539
H 0.537 -2.079 -1.098
O -1.558 -2.908 0.652
C -1.695 -0.297 -1.629
C -0.232 1.138 -0.281
H -3.169 -1.661 -1.006
H 1.250 2.530 -1.040
C 2.397 -0.970 0.487
O -1.109 1.167 0.763
H -1.551 2.533 2.254
H 0.912 -2.273 1.356
C -0.262 -0.083 -1.129
H 2.818 -1.724 -0.179
H 0.388 4.054 1.076
C -0.924 2.356 1.400
H 3.022 -0.924 1.378
H 0.385 0.090 -1.986
C 0.958 -1.310 0.848
N -2.204 -1.380 -0.939
C 0.494 2.282 -0.316
C 0.069 -1.396 -0.381
H 2.462 -0.003 -0.012

Structure: CC[C@H]1C(=O)NC(=O)[C@H]1c1ccco1

25
C10H11NO3
H 4.022 -0.749 -1.795
H -0.299 2.550 -1.103
H -2.365 2.043 0.236
C 1.815 -0.994 -1.394
C 3.199 -0.110 0.109
C -0.307 -0.778 0.106
H 1.410 -1.447 -2.281
H -0.859 -1.135 -0.768
H -2.616 0.582 -0.696
C -1.846 1.260 -0.317
C -0.958 0.502 0.660
C 1.118 -0.658 -0.281
C -1.056 1.857 -1.472
H -1.725 -1.794 2.923
O -2.503 0.681 2.546
O -0.070 -2.944 1.241
H -0.542 1.088 -2.048
C -1.731 0.039 1.883
H 3.977 0.295 0.728
C -0.523 -1.832 1.198
H -1.711 2.403 -2.149
C 3.178 -0.634 -1.139
O 1.950 -0.115 0.652
H -0.177 1.170 1.032
N -1.383 -1.279 2.128

Structure: CC[C@H]1C(=O)NC(=O)[C@@H]1c1ccco1

17
C7H5F2NO2
H -1.025 0.216 -1.260
H -0.243 -0.258 1.569
C 1.418 -0.840 0.363
F -0.664 -2.212 -1.014
C -1.005 1.742 0.172
C -0.848 -1.826 0.277
O 2.052 -1.696 0.922
C -1.497 2.695 0.718
C -0.389 0.578 -0.449
F -2.171 -1.590 0.438
H -0.549 -2.647 0.925
N 1.904 0.060 -0.559
O 1.185 1.788 -1.892
H 2.870 0.073 -0.847
C -0.068 -0.558 0.537
C 0.964 0.933 -1.083
H -1.936 3.541 1.185

Structure: C#C[C@H]1C(=O)NC(=O)[C@@H]1C(F)F